Conformers of C#CCCC(=O)[C@@H](O)CC=C (computed, gas phase, atoms numbered as in the SMILES, hydrogens last, ±0.1 kcal/mol):

conformer: shape | ΔE (kcal/mol)
- 1: C2-C3-C4-C5 -180°; C3-C4-C5-O6 13°; C4-C5-C7-O8 -179°; C5-C7-O8-H18 -3°; C5-C7-C9-C10 -179°; hydrogen bond O8-H···O6 1.98 Å | 0.00
- 2: C2-C3-C4-C5 -69°; C3-C4-C5-O6 -40°; C4-C5-C7-O8 165°; C5-C7-O8-H18 13°; C5-C7-C9-C10 177°; hydrogen bond O8-H···O6 2.02 Å | 0.24
- 3: C2-C3-C4-C5 -56°; C3-C4-C5-O6 133°; C4-C5-C7-O8 -179°; C5-C7-O8-H18 -2°; C5-C7-C9-C10 -55°; hydrogen bond O8-H···O6 1.97 Å | 0.56
- 4: C2-C3-C4-C5 -69°; C3-C4-C5-O6 -30°; C4-C5-C7-O8 168°; C5-C7-O8-H18 8°; C5-C7-C9-C10 89°; hydrogen bond O8-H···O6 1.98 Å | 0.79
- 5: C2-C3-C4-C5 -69°; C3-C4-C5-O6 -40°; C4-C5-C7-O8 164°; C5-C7-O8-H18 13°; C5-C7-C9-C10 174°; hydrogen bond O8-H···O6 2.03 Å | 1.17